Calculated positions (Å) and forces (kJ/mol/Å, ±0.9), distorted molecules. Atoms in the order of the SMILES, hydrogens last

N#Cc1ccc(/C=C/OC[SiH3])cc1

Energy above the relaxed shape: 28.4 kJ/mol

atom x y z Fx Fy Fz
N1 -4.149 3.338 -3.653 -1.6 3.9 -1.3
C2 -3.419 2.724 -2.995 -9.0 -12.4 -8.6
C3 -2.516 1.965 -2.182 56.0 136.9 59.8
C4 -1.637 2.705 -1.310 13.2 -682.4 -30.1
C5 -0.767 1.885 -0.526 -65.0 146.1 -52.0
C6 -0.741 0.484 -0.591 -17.5 22.4 -16.1
C7 0.174 -0.335 0.205 6.9 2.7 5.0
C8 1.286 0.143 0.782 -5.2 -1.5 -3.0
O9 2.179 -0.541 1.527 0.8 -1.7 1.4
C10 1.905 -1.924 1.750 0.4 -1.7 -0.6
Si11 3.275 -2.612 2.845 0.2 1.5 0.7
C12 -1.638 -0.153 -1.455 0.4 0.0 0.0
C13 -2.517 0.571 -2.246 18.0 20.2 19.0
H14 -1.649 3.697 -1.254 -5.0 368.3 20.0
H15 -0.118 2.408 0.161 9.2 -9.7 8.2
H16 -0.070 -1.386 0.285 -0.8 1.6 -0.6
H17 1.591 1.175 0.688 0.4 0.9 -0.1
H18 0.928 -2.039 2.230 -0.1 0.5 -0.1
H19 1.866 -2.458 0.795 0.0 1.0 0.5
H20 2.992 -4.043 3.068 0.2 0.1 -0.2
H21 3.286 -1.897 4.133 -0.1 -0.4 -0.5
H22 4.575 -2.455 2.171 -0.2 -0.5 -0.1
H23 -1.639 -1.233 -1.512 -0.1 -0.2 0.0
H24 -3.201 0.066 -2.910 -1.3 4.2 -1.3

O=C1OCC[C@@H]1c1cccs1

Energy above the relaxed shape: 1044.4 kJ/mol

atom x y z Fx Fy Fz
O1 1.703 -0.358 -2.381 -269.7 578.8 551.5
C2 1.115 0.590 -1.432 -269.8 -1404.2 -968.6
O3 1.564 1.568 -0.969 917.4 313.6 -222.8
C4 0.876 2.162 -0.106 -541.8 124.6 861.6
C5 -0.573 1.835 -0.543 -98.8 82.4 152.6
C6 -0.526 0.343 -1.016 1207.8 1466.2 312.6
C7 -0.692 -0.610 -0.255 336.8 -1372.1 1127.6
C8 0.345 -1.658 0.038 -97.5 -20.0 165.1
C9 -0.041 -2.504 1.273 84.7 -265.4 -193.0
C10 -1.300 -2.251 1.763 807.1 860.8 -1095.2
S11 -1.730 -0.585 1.059 -241.8 -208.5 165.8
H12 1.173 3.194 0.086 -24.4 -18.4 -37.8
H13 0.952 1.556 1.014 23.5 163.7 -258.6
H14 -0.840 2.562 -1.301 -26.9 -34.4 -49.3
H15 -1.233 1.986 0.311 -15.8 3.7 -12.9
H16 -0.948 0.238 -1.748 -756.8 -123.6 -1403.6
H17 1.392 -1.772 -0.432 -219.7 28.5 38.5
H18 0.523 -3.675 1.613 -147.9 388.5 -119.5
H19 -1.717 -2.654 2.417 -666.3 -564.2 986.1